**Heats of reaction, computed (isolated molecules, 298.15 K, machine-learned potential, ±0.6 kcal/mol)**

| reaction | ΔH (kcal/mol) |
| --- | --- |
| FC(F)c1cnon1 + nitric acid, O[N+](=O)[O-] ⇌ O=[N+]([O-])c1nonc1C(F)F + water, O | -14.3 |
| FC(F)c1cnon1 + chlorine, ClCl ⇌ FC(F)c1nonc1Cl + hydrogen chloride, Cl | -23.1 |